Conformers, calculated (gas phase, atoms numbered as in the SMILES, hydrogens last, machine-learned potential, ±0.1 kcal/mol)

Nc1c[nH]c(S)n1

conformer	shape	relative energy (kcal/mol)
1	H8-N1-C2-C3 161°; N4-C5-S6-H12 110°	0.00
2	H8-N1-C2-C3 36°; N4-C5-S6-H12 -178°	0.34

Nc1nc(S)c[nH]1

conformer	shape	relative energy (kcal/mol)
1	H8-N1-C2-N3 127°; N3-C4-S5-H10 -60°	0.00
2	H8-N1-C2-N3 128°; N3-C4-S5-H10 180°	1.26

O=C(O)c1c[nH]c(F)n1

conformer	shape	relative energy (kcal/mol)
1	O1-C2-O3-H10 -180°; O1-C2-C4-C5 0°; hydrogen bond O3-H···N9 2.12 Å	0.00
2	O1-C2-O3-H10 0°; O1-C2-C4-C5 1°	1.32

O=C(O)c1c[nH]cn1

conformer	shape	relative energy (kcal/mol)
1	O1-C2-O3-H9 -180°; O1-C2-C4-C5 0°; hydrogen bond O3-H···N8 2.10 Å	0.00
2	O1-C2-O3-H9 0°; O1-C2-C4-C5 -1°	2.07

O=C(O)c1nc(Br)c[nH]1

conformer	shape	relative energy (kcal/mol)
1	O1-C2-O3-H10 -180°; O1-C2-C4-N5 180°; hydrogen bond O3-H···N5 2.19 Å	0.00
2	O1-C2-O3-H10 0°; O1-C2-C4-N5 179°	1.94
3	O1-C2-O3-H10 0°; O1-C2-C4-N5 0°	4.01

O=C(O)c1nc(C2CC2)c[nH]1

conformer	shape	relative energy (kcal/mol)
1	O1-C2-O3-H12 180°; O1-C2-C4-N5 -180°; N5-C6-C7-C8 35°; hydrogen bond O3-H···N5 2.17 Å	0.00
2	O1-C2-O3-H12 -180°; O1-C2-C4-N5 180°; N5-C6-C7-C8 -94°; hydrogen bond O3-H···N5 2.16 Å	1.42
3	O1-C2-O3-H12 180°; O1-C2-C4-N5 180°; N5-C6-C7-C8 141°; hydrogen bond O3-H···N5 2.17 Å	1.71
4	O1-C2-O3-H12 0°; O1-C2-C4-N5 180°; N5-C6-C7-C8 -145°	4.15
5	O1-C2-O3-H12 0°; O1-C2-C4-N5 179°; N5-C6-C7-C8 -41°	4.64